## Bonds broken and formed (calculated, gas phase, 298.15 K, bond dissociation enthalpies in kJ/mol, machine-learned potential, ±2 kJ/mol)

CC(F)CCC(=O)O + O (water) -> CC(O)CCC(=O)O + F (hydrogen fluoride)
Broken: C-F in CC(F)CCC(=O)O 485.4, O-H in O (water) 496.4
Formed: C-O in CC(O)CCC(=O)O 404.8, F-H in F (hydrogen fluoride) 570.3
ΔH = 981.8 - 975.1 = 6.7 kJ/mol

C=C(C)CC(=O)OO + Br (hydrogen bromide) -> C=C(C)Br + CC(=O)OO (peracetic acid)
Broken: C-C in C=C(C)CC(=O)OO 395.3, Br-H in Br (hydrogen bromide) 364.7
Formed: C-Br in C=C(C)Br 330.6, C-H in CC(=O)OO (peracetic acid) 414.1
ΔH = 760.0 - 744.7 = 15.3 kJ/mol

C=C(C)CC(C)O + F (hydrogen fluoride) -> C=C(C)F + CC(C)O (2-propanol)
Broken: C-C in C=C(C)CC(C)O 419.8, F-H in F (hydrogen fluoride) 570.3
Formed: C-F in C=C(C)F 522.1, C-H in CC(C)O (2-propanol) 427.7
ΔH = 990.1 - 949.8 = 40.3 kJ/mol

CC(C)COO + OO (hydrogen peroxide) -> O (water) + CC(C)(O)COO
Broken: H-C in CC(C)COO 407.0, O-O in OO (hydrogen peroxide) 209.5
Formed: H-O in O (water) 496.4, C-O in CC(C)(O)COO 405.7
ΔH = 616.5 - 902.1 = -285.6 kJ/mol